Torsional energies (calculated, isolated molecules, the rest relaxed at each angle, atoms numbered as in the SMILES, hydrogens last, from a machine-learned potential, ±0.4 kJ/mol)

C#CCCO[SiH3]:

| C2-C3-C4-O5 angle (degrees) | relative energy (kJ/mol) |
| --- | --- |
| 0 | 27.2 |
| 60 | 3.4 |
| 120 | 15.7 |
| 180 | 0.0 |
| 240 | 15.7 |
| 300 | 3.4 |

[SiH3]C/C=C/c1ccccc1:

| Si1-C2-C3-C4 angle (degrees) | relative energy (kJ/mol) |
| --- | --- |
| 0 | 6.5 |
| 60 | 6.0 |
| 120 | 0.7 |
| 180 | 13.8 |
| 240 | 0.7 |
| 300 | 6.0 |

O=[N+]([O-])/C=C/P:

| O1-N2-C4-C5 angle (degrees) | relative energy (kJ/mol) |
| --- | --- |
| 0 | 0.0 |
| 60 | 16.4 |
| 120 | 16.2 |
| 180 | 0.0 |
| 240 | 16.2 |
| 300 | 16.4 |